## Calculated vibrations (isolated molecules, harmonic)

### N#CC/C=C/c1cccc(-c2ccc(N)cc2)c1, C16H14N2

Harmonic vibrations (cm^-1): 12, 41, 47, 73, 87, 104, 161, 163, 201, 256, 276, 284, 308, 335, 357, 358, 398, 418, 451, 476, 528, 561, 574, 595, 626, 652, 678, 705, 737, 747, 784, 816, 830, 837, 848, 869, 917, 920, 924, 958, 966, 974, 992, 1001, 1015, 1030, 1043, 1070, 1093, 1117, 1147, 1191, 1202, 1221, 1240, 1279, 1299, 1309, 1326, 1335, 1343, 1355, 1361, 1376, 1443, 1473, 1478, 1525, 1564, 1622, 1635, 1649, 1657, 1675, 1713, 2302, 3046, 3081, 3151, 3170, 3171, 3173, 3174, 3180, 3188, 3190, 3192, 3203, 3567, 3670
Zero-point energy: 7.010 eV
Entropy at 298.15 K (vibrations below 60 cm^-1 counted as 60): 535.7 J/(mol K)
Rotational constants (GHz): 0.815, 0.171, 0.144

### N#CC/C=C\c1cccc(-c2ccc(N)cc2)c1, C16H14N2

Harmonic vibrations (cm^-1): 29, 41, 51, 68, 78, 120, 144, 190, 227, 269, 286, 301, 314, 368, 371, 409, 417, 440, 460, 481, 511, 546, 572, 608, 626, 649, 677, 704, 718, 736, 760, 814, 830, 837, 847, 886, 916, 926, 934, 959, 966, 976, 991, 995, 1015, 1028, 1042, 1072, 1094, 1112, 1149, 1188, 1200, 1205, 1228, 1275, 1291, 1311, 1313, 1329, 1332, 1346, 1364, 1431, 1443, 1469, 1478, 1519, 1563, 1619, 1631, 1650, 1656, 1674, 1695, 2293, 3060, 3109, 3155, 3170, 3173, 3177, 3183, 3185, 3186, 3191, 3192, 3202, 3568, 3671
Zero-point energy: 7.023 eV
Entropy at 298.15 K (vibrations below 60 cm^-1 counted as 60): 529.3 J/(mol K)
Rotational constants (GHz): 0.636, 0.270, 0.195

### N#CC/C=C\c1cccc(C(N)=O)c1, C11H10N2O

Harmonic vibrations (cm^-1): 32, 64, 79, 102, 114, 166, 202, 238, 293, 363, 368, 385, 414, 424, 455, 490, 500, 570, 605, 622, 664, 712, 726, 745, 784, 835, 903, 914, 936, 953, 965, 988, 1010, 1018, 1041, 1084, 1107, 1148, 1183, 1212, 1239, 1274, 1312, 1334, 1349, 1392, 1428, 1457, 1467, 1522, 1628, 1636, 1656, 1690, 1751, 2290, 3061, 3113, 3160, 3180, 3190, 3199, 3208, 3216, 3589, 3721
Zero-point energy: 5.113 eV
Entropy at 298.15 K (vibrations below 60 cm^-1 counted as 60): 468.8 J/(mol K)
Rotational constants (GHz): 0.905, 0.602, 0.381